# Enthalpies of isomers (calculated, isolated molecules, 298.15 K, ±1 kJ/mol)

## C7H7F3O3

isomer: enthalpy above the lowest of these (kJ/mol)
- CC(=O)/C=C/C(=O)OCC(F)(F)F: 0.0
- CC(=O)/C=C\C(=O)OCC(F)(F)F: 15.2

## C5H10O2

- C[C@H]1CO[C@H](O)C1: 0.0
- C[C@H]1CO[C@@H](O)C1: 1.5

## C15H20N2O

- Cc1cccc(C(=O)N[C@]2(CN)C[C@@H]3CC[C@@H]32)c1: 0.0
- Cc1cccc(C(=O)N[C@]2(CN)C[C@H]3CC[C@H]32)c1: 2.8